Conformers of Nc1ccc([SiH2]C[C@H]2CO2)cc1 (computed, gas phase, atoms numbered as in the SMILES, hydrogens last, machine-learned potential, ±0.1 kcal/mol)

| conformer | shape | ΔE (kcal/mol) |
| --- | --- | --- |
| 1 | H13-N1-C2-C3 26°; C4-C5-Si6-C7 -79°; C5-Si6-C7-C8 -60°; Si6-C7-C8-C9 86° | 0.00 |
| 2 | H13-N1-C2-C3 -26°; C4-C5-Si6-C7 -91°; C5-Si6-C7-C8 63°; Si6-C7-C8-C9 -62° | 0.02 |
| 3 | H13-N1-C2-C3 -157°; C4-C5-Si6-C7 -106°; C5-Si6-C7-C8 -44°; Si6-C7-C8-C9 -132° | 0.24 |
| 4 | H13-N1-C2-C3 -157°; C4-C5-Si6-C7 -105°; C5-Si6-C7-C8 57°; Si6-C7-C8-C9 90° | 0.41 |
| 5 | H13-N1-C2-C3 -26°; C4-C5-Si6-C7 -89°; C5-Si6-C7-C8 178°; Si6-C7-C8-C9 90° | 0.83 |